Computed electron affinities of radicals (gas phase, 298.15 K, ±3 kJ/mol)

radical,anion,electron affinity (kJ/mol)
O=C(O)[N]Nc1nc2c(nc1NO)CC2,O=C(O)[N-]Nc1nc2c(nc1NO)CC2,240.0
O=C(O)N[N]c1nc2c(nc1NO)CC2,O=C(O)N[N-]c1nc2c(nc1NO)CC2,231.6
O=C(O)NNc1nc2c(nc1[N]O)CC2,O=C(O)NNc1nc2c(nc1[N-]O)CC2,210.2
[O]Nc1nc2c(nc1NNC(=O)O)CC2,O=C(O)NNc1nc2c(nc1N[O-])CC2,202.5
[O]C(=O)NS(=O)(=O)c1ccc2cc(F)ccc2c1,O=C([O-])NS(=O)(=O)c1ccc2cc(F)ccc2c1,429.3
O=C(O)[N]S(=O)(=O)c1ccc2cc(F)ccc2c1,O=C(O)[N-]S(=O)(=O)c1ccc2cc(F)ccc2c1,436.8
[O]C(=O)OC(Sc1cnc(B(O)O)cn1)c1cn[nH]n1,O=C([O-])OC(Sc1cnc(B(O)O)cn1)c1cn[nH]n1,405.0
[O]B(O)c1cnc(SC(OC(=O)O)c2cn[nH]n2)cn1,O=C(O)OC(Sc1cnc(B([O-])O)cn1)c1cn[nH]n1,342.6
O=C(O)OC(Sc1cnc(B(O)O)cn1)C1=N[N]N=C1,O=C(O)OC(Sc1cnc(B(O)O)cn1)c1cn[n-]n1,384.7
O=C(O)O[N]c1c(F)cccc1C(F)F,O=C(O)O[N-]c1c(F)cccc1C(F)F,291.3
O=C(O)SC([CH]C(=O)c1conn1)c1cccc(C(F)F)c1,O=C(O)SC([CH-]C(=O)c1conn1)c1cccc(C(F)F)c1,299.6
O=C(O)SC1=NN=C[N]1,O=C(O)Sc1nnc[n-]1,404.4